## Calculated conformers (isolated molecules, atoms numbered as in the SMILES, hydrogens last, machine-learned potential, ±0.1 kcal/mol)

### O=C(O)[C@@H]1C[C@@H](C(F)F)[C@@H](F)[C@@H]1F

conformer	shape	energy above the lowest (kcal/mol)
1	O1-C2-O3-H14 2°; O1-C2-C4-C5 1°; C5-C6-C7-F8 -180°	0.00
2	O1-C2-O3-H14 0°; O1-C2-C4-C5 162°; C5-C6-C7-F8 -62°	1.47
3	O1-C2-O3-H14 1°; O1-C2-C4-C5 -1°; C5-C6-C7-F8 48°	1.96
4	O1-C2-O3-H14 0°; O1-C2-C4-C5 66°; C5-C6-C7-F8 -172°	2.76

### O=C(O)[C@@H]1C[C@@H](C(F)F)[C@H](F)[C@@H]1F

conformer	shape	energy above the lowest (kcal/mol)
1	O1-C2-O3-H14 2°; O1-C2-C4-C5 -2°; C5-C6-C7-F8 -61°	0.00
2	O1-C2-O3-H14 1°; O1-C2-C4-C5 -4°; C5-C6-C7-F8 57°	0.80
3	O1-C2-O3-H14 0°; O1-C2-C4-C5 163°; C5-C6-C7-F8 -62°	1.22
4	O1-C2-O3-H14 0°; O1-C2-C4-C5 160°; C5-C6-C7-F8 56°	1.91
5	O1-C2-O3-H14 2°; O1-C2-C4-C5 -3°; C5-C6-C7-F8 -63°	1.98

### O=C(O)[C@@H]1C[C@H](C(F)F)[C@@H](F)[C@@H]1F

conformer	shape	energy above the lowest (kcal/mol)
1	O1-C2-O3-H14 1°; O1-C2-C4-C5 0°; C5-C6-C7-F8 -178°	0.00
2	O1-C2-O3-H14 1°; O1-C2-C4-C5 -5°; C5-C6-C7-F8 178°	0.98
3	O1-C2-O3-H14 0°; O1-C2-C4-C5 155°; C5-C6-C7-F8 179°	1.01
4	O1-C2-O3-H14 2°; O1-C2-C4-C5 37°; C5-C6-C7-F8 63°	1.27
5	O1-C2-O3-H14 2°; O1-C2-C4-C5 37°; C5-C6-C7-F8 61°	2.18